## Reaction thermochemistry, calculated (gas phase, 298.15 K, ±0.4 to 0.9 kcal/mol)

{"reaction": "C=CC(C=O)c1ccccc1 + water (O) → O=CC(CCO)c1ccccc1", "type": "addition of water to the C=C bond", "reaction_enthalpy_kcal_per_mol": -10.8}
{"reaction": "C=CC(C=O)c1ccccc1 + hydrogen ([H][H]) → CCC(C=O)c1ccccc1", "type": "hydrogenation of the C=C bond", "reaction_enthalpy_kcal_per_mol": -31.7}
{"reaction": "C=CC(C=O)c1ccccc1 + hydrogen chloride (Cl) → CC(Cl)C(C=O)c1ccccc1", "type": "addition of hydrogen chloride to the C=C bond", "reaction_enthalpy_kcal_per_mol": -17.7}
{"reaction": "C=CC(C=O)c1ccccc1 + hydrogen chloride (Cl) → O=CC(CCCl)c1ccccc1", "type": "addition of hydrogen chloride to the C=C bond", "reaction_enthalpy_kcal_per_mol": -17.3}
{"reaction": "C=CC(C=O)c1ccccc1 + chlorine (ClCl) → C=CC(C=O)c1cccc(Cl)c1 + hydrogen chloride (Cl)", "type": "chlorination of the aromatic ring", "reaction_enthalpy_kcal_per_mol": -29.2}
{"reaction": "C=CC(C=O)c1ccccc1 + methylamine (CN) → C=CC(C=NC)c1ccccc1 + water (O)", "type": "imine formation with methylamine", "reaction_enthalpy_kcal_per_mol": -5.1}
{"reaction": "C=CC(C=O)c1ccccc1 + hydroxylamine (NO) → C=CC(C=NO)c1ccccc1 + water (O)", "type": "oxime formation", "reaction_enthalpy_kcal_per_mol": -12.9}
{"reaction": "C=CC(C=O)c1ccccc1 + methanol (CO) → C=CC(c1ccccc1)C(O)OC", "type": "addition of methanol to the carbonyl group", "reaction_enthalpy_kcal_per_mol": -13.4}
{"reaction": "C=CC(N)C=O + water (O) → C=CC(N)C(O)O", "type": "hydration of the carbonyl group", "reaction_enthalpy_kcal_per_mol": -10.9}
{"reaction": "C=CC(N)C=O + water (O) → NC(C=O)CCO", "type": "addition of water to the C=C bond", "reaction_enthalpy_kcal_per_mol": -11.9}
{"reaction": "C=CC(N)C=O + water (O) → CC(O)C(N)C=O", "type": "addition of water to the C=C bond", "reaction_enthalpy_kcal_per_mol": -14.8}
{"reaction": "C=CC(N)C=O + hydrogen peroxide (OO) → C=CC(N)C(=O)O + water (O)", "type": "oxidation of the C(=O)-H group with hydrogen peroxide", "reaction_enthalpy_kcal_per_mol": -87.9}
{"reaction": "C=CC(N)C=O + hydrogen ([H][H]) → CCC(N)C=O", "type": "hydrogenation of the C=C bond", "reaction_enthalpy_kcal_per_mol": -31.1}
{"reaction": "C=CC(N)C=O + hydrogen cyanide (C#N) → C=CC(N)C(O)C#N", "type": "addition of hydrogen cyanide to the carbonyl group", "reaction_enthalpy_kcal_per_mol": -17.0}
{"reaction": "C=CC(N)C=O + 1,3-butadiene (C=CC=C) → NC(C=O)C1CC=CCC1", "type": "Diels-Alder reaction with 1,3-butadiene", "reaction_enthalpy_kcal_per_mol": -40.3}
{"reaction": "C=CC(N)C=O + hydrogen chloride (Cl) → CC(Cl)C(N)C=O", "type": "addition of hydrogen chloride to the C=C bond", "reaction_enthalpy_kcal_per_mol": -17.9}
{"reaction": "C=CC(S)C=O + methane (C) → C=CC(C)S + formaldehyde (C=O)", "type": "exchange of groups with methane", "reaction_enthalpy_kcal_per_mol": 8.4}
{"reaction": "C=CC(S)C=O + methane (C) → ethylene (C=C) + CC(S)C=O", "type": "exchange of groups with methane", "reaction_enthalpy_kcal_per_mol": 3.1}
{"reaction": "C=CC(S)C=O + methylamine (CN) → C=CC(S)C=NC + water (O)", "type": "imine formation with methylamine", "reaction_enthalpy_kcal_per_mol": -5.6}
{"reaction": "C=CC(S)C=O + water (O) → C=CC(S)C(O)O", "type": "hydration of the carbonyl group", "reaction_enthalpy_kcal_per_mol": -9.5}
{"reaction": "C=CC(S)C=O + hydrogen ([H][H]) → C=CC(S)CO", "type": "hydrogenation of the C=O bond", "reaction_enthalpy_kcal_per_mol": -19.4}
{"reaction": "C=CC(S)C=O + chlorine (ClCl) → C=CC(S)(Cl)C=O + hydrogen chloride (Cl)", "type": "chlorination of a saturated carbon", "reaction_enthalpy_kcal_per_mol": -26.6}
{"reaction": "C=CC(S)C=O + water (O) → CC(O)C(S)C=O", "type": "addition of water to the C=C bond", "reaction_enthalpy_kcal_per_mol": -15.1}
{"reaction": "C=CC(S)C=O + water (O) → O=CC(S)CCO", "type": "addition of water to the C=C bond", "reaction_enthalpy_kcal_per_mol": -11.5}
{"reaction": "C=CC([SiH3])C=O + hydrogen ([H][H]) → CCC([SiH3])C=O", "type": "hydrogenation of the C=C bond", "reaction_enthalpy_kcal_per_mol": -30.0}
{"reaction": "C=CC([SiH3])C=O + water (O) → O=CC([SiH3])CCO", "type": "addition of water to the C=C bond", "reaction_enthalpy_kcal_per_mol": -9.0}
{"reaction": "C=CC([SiH3])C=O + water (O) → CC(O)C([SiH3])C=O", "type": "addition of water to the C=C bond", "reaction_enthalpy_kcal_per_mol": -13.4}
{"reaction": "C=CC([SiH3])C=O + methane (C) → ethylene (C=C) + CC([SiH3])C=O", "type": "exchange of groups with methane", "reaction_enthalpy_kcal_per_mol": 5.3}
{"reaction": "C=CC([SiH3])C=O + bromine (BrBr) → O=CC([SiH3])C(Br)CBr", "type": "addition of bromine to the C=C bond", "reaction_enthalpy_kcal_per_mol": -27.7}
{"reaction": "C=CC([SiH3])C=O + hydroxylamine (NO) → C=CC([SiH3])C=NO + water (O)", "type": "oxime formation", "reaction_enthalpy_kcal_per_mol": -12.1}
{"reaction": "C=CC([SiH3])C=O + hydrogen chloride (Cl) → O=CC([SiH3])CCCl", "type": "addition of hydrogen chloride to the C=C bond", "reaction_enthalpy_kcal_per_mol": -15.3}
{"reaction": "C=CC([SiH3])C=O + hydrogen peroxide (OO) → C=CC([SiH3])C(=O)O + water (O)", "type": "oxidation of the C(=O)-H group with hydrogen peroxide", "reaction_enthalpy_kcal_per_mol": -88.3}
{"reaction": "C=CC=CC(C=O)CC=C + bromine (BrBr) → C=CCC(C=O)C(Br)C(Br)C=C", "type": "addition of bromine to the C=C bond", "reaction_enthalpy_kcal_per_mol": -22.2}
{"reaction": "C=CC=CC(C=O)CC=C + bromine (BrBr) → C=CC=CC(C=O)CC(Br)CBr", "type": "addition of bromine to the C=C bond", "reaction_enthalpy_kcal_per_mol": -29.8}
{"reaction": "C=CC=CC(C=O)CC=C + methanol (CO) → C=CC=CC(CC=C)C(O)OC", "type": "addition of methanol to the carbonyl group", "reaction_enthalpy_kcal_per_mol": -11.3}
{"reaction": "C=CC=CC(C=O)CC=C + hydrogen chloride (Cl) → C=CCC(C=O)C=CC(C)Cl", "type": "addition of hydrogen chloride to the C=C bond", "reaction_enthalpy_kcal_per_mol": -12.0}
{"reaction": "C=CC=CC(C=O)CC=C + hydrogen bromide (Br) → C=CCC(Br)C(C=O)CC=C", "type": "addition of hydrogen bromide to the C=C bond", "reaction_enthalpy_kcal_per_mol": -11.6}
{"reaction": "C=CC=CC(C=O)CC=C + water (O) → C=CC=CC(CC=C)C(O)O", "type": "hydration of the carbonyl group", "reaction_enthalpy_kcal_per_mol": -8.8}
{"reaction": "C=CC=CC(C=O)CC=C + hydroxylamine (NO) → C=CC=CC(C=NO)CC=C + water (O)", "type": "oxime formation", "reaction_enthalpy_kcal_per_mol": -12.0}
{"reaction": "C=CC=CC(C=O)CC=C + hydrogen ([H][H]) → C=CC=CC(C=O)CCC", "type": "hydrogenation of the C=C bond", "reaction_enthalpy_kcal_per_mol": -29.6}
{"reaction": "C=CC=CC(C=O)c1ccc(N)cc1 + methanol (CO) → C=CC=CC(c1ccc(N)cc1)C(O)OC", "type": "addition of methanol to the carbonyl group", "reaction_enthalpy_kcal_per_mol": -13.0}
{"reaction": "C=CC=CC(C=O)c1ccc(N)cc1 + 1,3-butadiene (C=CC=C) → Nc1ccc(C(C=O)C=CC2CC=CCC2)cc1", "type": "Diels-Alder reaction with 1,3-butadiene", "reaction_enthalpy_kcal_per_mol": -35.8}
{"reaction": "C=CC=CC(C=O)c1ccc(N)cc1 + methane (C) → 1,3-butadiene (C=CC=C) + CC(C=O)c1ccc(N)cc1", "type": "exchange of groups with methane", "reaction_enthalpy_kcal_per_mol": 3.7}
{"reaction": "C=CC=CC(C=O)c1ccc(N)cc1 + hydrogen chloride (Cl) → Nc1ccc(C(C=O)C=CCCCl)cc1", "type": "addition of hydrogen chloride to the C=C bond", "reaction_enthalpy_kcal_per_mol": -10.9}
{"reaction": "C=CC=CC(C=O)c1ccc(N)cc1 + hydrogen chloride (Cl) → CC(Cl)C=CC(C=O)c1ccc(N)cc1", "type": "addition of hydrogen chloride to the C=C bond", "reaction_enthalpy_kcal_per_mol": -13.5}
{"reaction": "C=CC=CC(C=O)c1ccc(N)cc1 + chlorine (ClCl) → C=CC=CC(Cl)(C=O)c1ccc(N)cc1 + hydrogen chloride (Cl)", "type": "chlorination of a saturated carbon", "reaction_enthalpy_kcal_per_mol": -29.3}
{"reaction": "C=CC=CC(C=O)c1ccc(N)cc1 + nitric acid (O[N+](=O)[O-]) → C=CC=CC(C=O)c1ccc(N)cc1[N+](=O)[O-] + water (O)", "type": "nitration of the aromatic ring with nitric acid", "reaction_enthalpy_kcal_per_mol": -27.9}
{"reaction": "C=CC=CC(C=O)c1ccc(N)cc1 + bromine (BrBr) → Nc1ccc(C(C=O)C=CC(Br)CBr)cc1", "type": "addition of bromine to the C=C bond", "reaction_enthalpy_kcal_per_mol": -25.7}
{"reaction": "C=CCC(C=O)C=CN(C)C + water (O) → C=CCC(C=O)C(O)CN(C)C", "type": "addition of water to the C=C bond", "reaction_enthalpy_kcal_per_mol": -7.3}
{"reaction": "C=CCC(C=O)C=CN(C)C + water (O) → C=CCC(C=CN(C)C)C(O)O", "type": "hydration of the carbonyl group", "reaction_enthalpy_kcal_per_mol": -8.5}
{"reaction": "C=CCC(C=O)C=CN(C)C + hydroxylamine (NO) → C=CCC(C=CN(C)C)C=NO + water (O)", "type": "oxime formation", "reaction_enthalpy_kcal_per_mol": -11.6}
{"reaction": "C=CCC(C=O)C=CN(C)C + hydrogen peroxide (OO) → C=CCC(C=CN(C)C)C(=O)O + water (O)", "type": "oxidation of the C(=O)-H group with hydrogen peroxide", "reaction_enthalpy_kcal_per_mol": -87.8}
{"reaction": "C=CCC(C=O)C=CN(C)C + hydrogen chloride (Cl) → CN(C)C=CC(C=O)CCCCl", "type": "addition of hydrogen chloride to the C=C bond", "reaction_enthalpy_kcal_per_mol": -15.0}
{"reaction": "C=CCC(C=O)C=CN(C)C + hydrogen cyanide (C#N) → C=CCC(C=CN(C)C)C(O)C#N", "type": "addition of hydrogen cyanide to the carbonyl group", "reaction_enthalpy_kcal_per_mol": -15.9}
{"reaction": "C=CCC(C=O)C=CN(C)C + methylamine (CN) → C=CCC(C=CN(C)C)C=NC + water (O)", "type": "imine formation with methylamine", "reaction_enthalpy_kcal_per_mol": -3.2}
{"reaction": "C=CCC(C=O)C=CN(C)C + 1,3-butadiene (C=CC=C) → C=CCC(C=O)C1CC=CCC1N(C)C", "type": "Diels-Alder reaction with 1,3-butadiene", "reaction_enthalpy_kcal_per_mol": -33.7}
{"reaction": "C=CCC(C=O)C=CS(C)=O + bromine (BrBr) → C=CCC(C=O)C(Br)C(Br)S(C)=O", "type": "addition of bromine to the C=C bond", "reaction_enthalpy_kcal_per_mol": -24.6}
{"reaction": "C=CCC(C=O)C=CS(C)=O + hydrogen ([H][H]) → C=CCC(C=O)CCS(C)=O", "type": "hydrogenation of the C=C bond", "reaction_enthalpy_kcal_per_mol": -30.9}
{"reaction": "C=CCC(C=O)C=CS(C)=O + hydroxylamine (NO) → C=CCC(C=CS(C)=O)C=NO + water (O)", "type": "oxime formation", "reaction_enthalpy_kcal_per_mol": -12.0}
{"reaction": "C=CCC(C=O)C=CS(C)=O + water (O) → CS(=O)C=CC(C=O)CCCO", "type": "addition of water to the C=C bond", "reaction_enthalpy_kcal_per_mol": -8.4}
{"reaction": "C=CCC(C=O)C=CS(C)=O + methanol (CO) → C=CCC(C=CS(C)=O)C(O)OC", "type": "addition of methanol to the carbonyl group", "reaction_enthalpy_kcal_per_mol": -12.1}
{"reaction": "C=CCC(C=O)C=CS(C)=O + bromine (BrBr) → CS(=O)C=CC(C=O)CC(Br)CBr", "type": "addition of bromine to the C=C bond", "reaction_enthalpy_kcal_per_mol": -27.0}
{"reaction": "C=CCC(C=O)C=CS(C)=O + hydrogen cyanide (C#N) → C=CCC(C=CS(C)=O)C(O)C#N", "type": "addition of hydrogen cyanide to the carbonyl group", "reaction_enthalpy_kcal_per_mol": -14.7}
{"reaction": "C=CCC(C=O)C=CS(C)=O + water (O) → C=CCC(C=O)CC(O)S(C)=O", "type": "addition of water to the C=C bond", "reaction_enthalpy_kcal_per_mol": -13.7}